**Molecules in contact, computed (gas phase, best geometry found, against the relaxed molecules far apart, ±0.004 eV)**

| pair | interaction energy (eV) |
| --- | --- |
| CCl (chloromethane) with C1CCCC1 (cyclopentane) | -0.094 |
| C1CCCC1 (cyclopentane) with O=S=O (sulfur dioxide) | -0.102 |
| CC(C)CP with c1cnc[nH]1 | -0.213 |
| CC=O (acetaldehyde) with C#N (hydrogen cyanide) | -0.237 |
| CCC(=O)CO with Cc1ccccc1 (toluene) | -0.256 |
| C/C=C(/O)CN with c1ccncc1 (pyridine) | -0.304 |
| CC(O)(O)C=O with CCO (ethanol) | -0.350 |
| [SH-] (hydrosulfide) with NC(N)=O (urea) | -1.165 |